## Calculated reaction enthalpies from bond strengths (isolated molecules, 298.15 K, bond dissociation enthalpies in kJ/mol, from a machine-learned potential, ±2 kJ/mol)

CC(=O)Oc1ccncc1C(C)=O + methane (C) → CC(=O)Oc1ccncc1C + acetaldehyde (CC=O)
Broken: C-C in CC(=O)Oc1ccncc1C(C)=O 408, C-H in methane (C) 438
Formed: C-C in CC(=O)Oc1ccncc1C 440, C-H in acetaldehyde (CC=O) 373
ΔH = 846 - 813 = 33 kJ/mol

C=CCCC(Br)CCc1ccccc1 + bromine (BrBr) → BrCc1ccccc1 + C=CCCC(Br)CBr
Broken: C-C in C=CCCC(Br)CCc1ccccc1 322, Br-Br in bromine (BrBr) 192
Formed: C-Br in BrCc1ccccc1 245, C-Br in C=CCCC(Br)CBr 287
ΔH = 514 - 532 = -18 kJ/mol

C#CC(=S)CSC + hydrogen peroxide (OO) → CSCC(O)=S + hydroxyacetylene (C#CO)
Broken: C-C in C#CC(=S)CSC 499, O-O in hydrogen peroxide (OO) 210
Formed: C-O in CSCC(O)=S 436, C-O in hydroxyacetylene (C#CO) 512
ΔH = 709 - 948 = -239 kJ/mol

CSCCCS + hydrogen bromide (Br) → CSCCBr + methanethiol (CS)
Broken: C-C in CSCCCS 347, Br-H in hydrogen bromide (Br) 365
Formed: C-Br in CSCCBr 294, C-H in methanethiol (CS) 397
ΔH = 712 - 691 = 21 kJ/mol